Computed molecules in contact (isolated molecules, best geometry found, against the relaxed molecules far apart, machine-learned potential, ±0.4 kJ/mol)

{"pair": "N=C(S)CCN with acetonitrile (CC#N)", "binding_energy_kj_per_mol": 16.8, "closest_contact": "N···H 2.62 Å"}
{"pair": "O=CCCCF with acetone (CC(C)=O)", "binding_energy_kj_per_mol": 24.7, "closest_contact": "H···O 2.59 Å"}
{"pair": "phenol (Oc1ccccc1) with [SiH4]", "binding_energy_kj_per_mol": 10.3, "closest_contact": "C···H 3.10 Å"}